**Bonds broken and formed, computed (isolated molecules, 298.15 K, bond dissociation enthalpies in kJ/mol, machine-learned potential, ±2 kJ/mol)**

O=CCNCC1CC1 + Cl -> O=CCCl + NCC1CC1: ΔH 20.0 kJ/mol
  broken: C-N in O=CCNCC1CC1 318.3, Cl-H in Cl 431.1
  formed: C-Cl in O=CCCl 312.3, N-H in NCC1CC1 417.1